Calculated bond dissociation enthalpies (isolated molecules, 298.15 K, from a machine-learned potential, ±0.02 eV):

C=CCOC(=O)CCl:

bond  radicals formed                         bond dissociation enthalpy (eV)
C-O   allyl radical, [CH2]C=C + [O]C(=O)CCl   3.239
C-Cl  [CH2]C(=O)OCC=C + chlorine atom, [Cl]   3.309
C-H   C=C[CH]OC(=O)CCl + hydrogen atom, [H]   3.631
C-C   C=CCO[C]=O + [CH2]Cl                    3.796
C-H   C=CCOC(=O)[CH]Cl + hydrogen atom, [H]   3.970
C-O   C=CC[O] + O=[C]CCl                      4.270
C-C   vinyl radical, [CH]=C + [CH2]OC(=O)CCl  4.331
C-H   C=[C]COC(=O)CCl + hydrogen atom, [H]    4.764
C-H   [CH]=CCOC(=O)CCl + hydrogen atom, [H]   4.828

NCC1CCC(=O)C(C(F)(F)F)C1:

bond  radicals formed                                     bond dissociation enthalpy (eV)
C-C   [CH2]N + O=C1CC[CH]CC1C(F)(F)F                      3.562
C-N   amino radical, [NH2] + [CH2]C1CCC(=O)C(C(F)(F)F)C1  3.733
C-C   NCC1C[CH]C(=O)CC1 + F[C](F)F                        3.847
C-H   NCC1C[CH]C(=O)C(C(F)(F)F)C1 + hydrogen atom, [H]    4.002
C-H   N[CH]C1CCC(=O)C(C(F)(F)F)C1 + hydrogen atom, [H]    4.018
C-H   NCC1CCC(=O)[C](C(F)(F)F)C1 + hydrogen atom, [H]     4.057
C-H   NC[C]1CCC(=O)C(C(F)(F)F)C1 + hydrogen atom, [H]     4.249
C-H   NCC1[CH]CC(=O)C(C(F)(F)F)C1 + hydrogen atom, [H]    4.298
N-H   [NH]CC1CCC(=O)C(C(F)(F)F)C1 + hydrogen atom, [H]    4.310
C-H   NCC1[CH]C(C(F)(F)F)C(=O)CC1 + hydrogen atom, [H]    4.326
C-F   NCC1CCC(=O)C([C](F)F)C1 + fluorine atom, [F]        5.488